Reaction enthalpies from bond strengths, calculated (isolated molecules, 298.15 K, bond dissociation enthalpies in kcal/mol, ±0.5 kcal/mol):

C=CCNCC(=O)OC + hydrogen sulfide (S) -> C=CCS + COC(=O)CN: ΔH -1.7 kcal/mol
  broken: C-N in C=CCNCC(=O)OC 68.4, S-H in hydrogen sulfide (S) 90.9
  formed: C-S in C=CCS 60.4, N-H in COC(=O)CN 100.6

C=CCNCC(F)(F)F + hydrogen chloride (Cl) -> C=CCNCl + CC(F)(F)F: ΔH 22.2 kcal/mol
  broken: N-C in C=CCNCC(F)(F)F 85.3, Cl-H in hydrogen chloride (Cl) 103.0
  formed: N-Cl in C=CCNCl 60.0, C-H in CC(F)(F)F 106.1

C=CCNCCl + hydrogen bromide (Br) -> C=CCBr + NCCl: ΔH -0.2 kcal/mol
  broken: C-N in C=CCNCCl 72.6, Br-H in hydrogen bromide (Br) 87.2
  formed: C-Br in C=CCBr 56.1, N-H in NCCl 103.9

C=CCNCF + hydrogen sulfide (S) -> FCNCS + ethylene (C=C): ΔH 5.5 kcal/mol
  broken: C-C in C=CCNCF 94.8, S-H in hydrogen sulfide (S) 90.9
  formed: C-S in FCNCS 69.7, C-H in ethylene (C=C) 110.5